## Calculated enthalpies of homolysis (gas phase, 298.15 K, from a machine-learned potential, ±1.9 kJ/mol)

### CN(C)COCCN

bond: radicals formed | enthalpy of homolysis (kJ/mol)
N-H: CN(C)COCC[NH] + hydrogen atom, [H] | 420.9
C-H: CN(C)CO[CH]CN + hydrogen atom, [H] | 398.5
C-H: [CH2]N(C)COCCN + hydrogen atom, [H] | 391.3
C-H: CN(C)[CH]OCCN + hydrogen atom, [H] | 390.9
C-H: CN(C)COC[CH]N + hydrogen atom, [H] | 384.1
C-N: [CH2]COCN(C)C + amino radical, [NH2] | 365.0
C-O: CN(C)C[O] + [CH2]CN | 361.5
C-O: [CH2]N(C)C + NCC[O] | 341.5
C-N: C[N]C + [CH2]OCCN | 336.7
C-C: [CH2]OCN(C)C + [CH2]N | 334.7
C-N: methyl radical, [CH3] + C[N]COCCN | 334.6

### COC(=O)C=C(C)Cl

C-H: COC(=O)[C]=C(C)Cl + hydrogen atom, [H] | 474.1
C-C: CO[C]=O + [CH]=C(C)Cl | 442.1
C-C: COC(=O)C=[C]Cl + methyl radical, [CH3] | 428.1
C-H: [CH2]OC(=O)C=C(C)Cl + hydrogen atom, [H] | 414.3
C-O: methoxy radical, C[O] + CC(Cl)=C[C]=O | 414.0
C-Cl: C[C]=CC(=O)OC + chlorine atom, [Cl] | 388.4
C-O: methyl radical, [CH3] + CC(Cl)=CC([O])=O | 368.8
C-H: [CH2]C(Cl)=CC(=O)OC + hydrogen atom, [H] | 368.1

### C=CCC(=O)COC

C-H: [CH]=CCC(=O)COC + hydrogen atom, [H] | 468.0
C-H: C=[C]CC(=O)COC + hydrogen atom, [H] | 453.8
C-H: [CH2]OCC(=O)CC=C + hydrogen atom, [H] | 405.4
C-C: vinyl radical, [CH]=C + [CH2]C(=O)COC | 391.1
C-H: C=CCC(=O)[CH]OC + hydrogen atom, [H] | 352.4
C-O: C=CCC(=O)C[O] + methyl radical, [CH3] | 347.3
C-H: C=C[CH]C(=O)COC + hydrogen atom, [H] | 335.4
C-C: C=CC[C]=O + [CH2]OC | 330.2
C-O: [CH2]C(=O)CC=C + methoxy radical, C[O] | 327.8
C-C: allyl radical, [CH2]C=C + COC[C]=O | 287.9

### O=CCNC(=O)NCC=O

N-H: O=CC[N]C(=O)NCC=O + hydrogen atom, [H] | 438.9
C-N: [NH]CC=O + O=[C]NCC=O | 401.4
C-H: O=[C]CNC(=O)NCC=O + hydrogen atom, [H] | 379.3
C-N: [CH2]C=O + [NH]C(=O)NCC=O | 356.5
C-H: O=C[CH]NC(=O)NCC=O + hydrogen atom, [H] | 328.6
C-C: formyl radical, [CH]=O + [CH2]NC(=O)NCC=O | 326.6

### CC(C)c1coc(-c2ccccc2)n1

C-C: CC(C)c1co[c]n1 + phenyl radical, [c]1ccccc1 | 533.5
C-H: CC(C)c1[c]oc(-c2ccccc2)n1 + hydrogen atom, [H] | 506.5
C-H: CC(C)c1coc(-c2[c]cccc2)n1 + hydrogen atom, [H] | 475.8
C-H: CC(C)c1coc(-c2c[c]ccc2)n1 + hydrogen atom, [H] | 472.3
C-H: CC(C)c1coc(-c2cc[c]cc2)n1 + hydrogen atom, [H] | 472.2
C-C: isopropyl radical, C[CH]C + [c]1coc(-c2ccccc2)n1 | 458.5
C-H: [CH2]C(C)c1coc(-c2ccccc2)n1 + hydrogen atom, [H] | 427.0
C-H: C[C](C)c1coc(-c2ccccc2)n1 + hydrogen atom, [H] | 361.6
C-C: methyl radical, [CH3] + C[CH]c1coc(-c2ccccc2)n1 | 326.4

### COC(O)CN1CC1

O-H: COC([O])CN1CC1 + hydrogen atom, [H] | 451.9
C-H: COC(O)CN1[CH]C1 + hydrogen atom, [H] | 445.3
C-O: CO[CH]CN1CC1 + hydroxyl radical, [OH] | 427.0
C-H: COC(O)[CH]N1CC1 + hydrogen atom, [H] | 411.7
C-H: [CH2]OC(O)CN1CC1 + hydrogen atom, [H] | 405.3
C-H: CO[C](O)CN1CC1 + hydrogen atom, [H] | 401.6
C-O: methoxy radical, C[O] + O[CH]CN1CC1 | 377.3
C-C: CO[CH]O + [CH2]N1CC1 | 364.5
C-O: methyl radical, [CH3] + [O]C(O)CN1CC1 | 356.4
C-N: [CH2]C(O)OC + C1C[N]1 | 343.7